# Electron affinities of radicals, computed (isolated molecules, 298.15 K, machine-learned potential, ±0.6 kcal/mol)

radical: anion, electron affinity (kcal/mol)
[CH2]S(=O)(=O)C=COCS(C)(=O)=O: [CH2-]S(=O)(=O)C=COCS(C)(=O)=O, 58.3
CS(=O)(=O)[CH]OC=CS(C)(=O)=O: CS(=O)(=O)C=CO[CH-]S(C)(=O)=O, 64.1
[CH2]S(=O)(=O)COC=CS(C)(=O)=O: [CH2-]S(=O)(=O)COC=CS(C)(=O)=O, 69.5
[CH2]C(=O)NC1CC(S(C)(=O)=O)CO1: [CH2-]C(=O)NC1CC(S(C)(=O)=O)CO1, 48.3
CC(=O)[N]C1CC(S(C)(=O)=O)CO1: CC(=O)[N-]C1CC(S(C)(=O)=O)CO1, 78.9
CC(=O)NC1C[C](S(C)(=O)=O)CO1: CC(=O)NC1C[C-](S(C)(=O)=O)CO1, 57.3
[CH2]S(=O)(=O)C1COC(NC(C)=O)C1: [CH2-]S(=O)(=O)C1COC(NC(C)=O)C1, 66.8